A relaxed molecule, calculated positions (Å). Atoms in the order of the SMILES, hydrogens last

**C=CCC(=N)COC(C)=O**

Bonds of each atom but hydrogen, with their lengths:
C1: C2 1.33, H11 1.09, H12 1.08
C2: C1 1.33, C3 1.50, H13 1.07
C3: C2 1.50, C4 1.51, H14 1.09, H15 1.09
C4: C3 1.51, N5 1.27, C6 1.51
N5: C4 1.27, H16 1.02
C6: C4 1.51, O7 1.42, H17 1.09, H18 1.09
O7: C6 1.42, C8 1.35
C8: O7 1.35, C9 1.49, O10 1.20
C9: C8 1.49, H19 1.08, H20 1.08, H21 1.10
O10: C8 1.20

C1: at (1.73, -0.13, -3.03)
C2: at (1.80, -0.92, -1.96)
C3: at (0.64, -1.72, -1.44)
C4: at (0.25, -1.28, -0.05)
N5: at (0.52, -2.01, 0.95)
C6: at (-0.45, 0.06, 0.00)
O7: at (-0.73, 0.38, 1.36)
C8: at (-1.34, 1.57, 1.55)
C9: at (-1.60, 1.82, 3.00)
O10: at (-1.64, 2.30, 0.64)
H11: at (2.59, 0.44, -3.37)
H12: at (0.82, -0.03, -3.61)
H13: at (2.72, -1.00, -1.41)
H14: at (-0.21, -1.62, -2.12)
H15: at (0.91, -2.77, -1.37)
H16: at (0.20, -1.55, 1.80)
H17: at (-1.38, 0.02, -0.57)
H18: at (0.17, 0.83, -0.45)
H19: at (-1.98, 2.82, 3.13)
H20: at (-0.69, 1.68, 3.57)
H21: at (-2.33, 1.09, 3.37)